## Conformers, computed (gas phase, atoms numbered as in the SMILES, hydrogens last, machine-learned potential, ±0.1 kcal/mol)

### O=[N+]([O-])[C@@H]1CC[C@H](Cl)CS1

| conformer | shape | relative energy (kcal/mol) |
| --- | --- | --- |
| 1 | O1-N2-C4-C5 92°; N2 on C4 axial; Cl8 on C7 equatorial | 0.00 |
| 2 | O1-N2-C4-C5 55° | 3.79 |
| 3 | O1-N2-C4-C5 -66°; N2 on C4 equatorial; Cl8 on C7 axial | 4.17 |

### CO[C@@H]1Cc2cc(CCO)nnc2O[C@@H]1/C=N/C1CCCCC1

| conformer | shape | relative energy (kcal/mol) |
| --- | --- | --- |
| 1 | C1-O2-C3-C4 -87°; C6-C7-C8-C9 155°; C7-C8-C9-O10 69°; C8-C9-O10-H35 -60°; O14-C15-C16-N17 178°; N17 on C18 equatorial; hydrogen bond O10-H···N11 2.05 Å | 0.00 |
| 2 | C1-O2-C3-C4 -82°; C6-C7-C8-C9 -162°; C7-C8-C9-O10 -68°; C8-C9-O10-H35 64°; O14-C15-C16-N17 155°; N17 on C18 equatorial; hydrogen bond O10-H···N11 2.07 Å | 0.06 |
| 3 | C1-O2-C3-C4 -178°; C6-C7-C8-C9 -151°; C7-C8-C9-O10 -69°; C8-C9-O10-H35 59°; O14-C15-C16-N17 -178°; N17 on C18 equatorial; hydrogen bond O10-H···N11 2.04 Å | 0.17 |
| 4 | C1-O2-C3-C4 -69°; C6-C7-C8-C9 161°; C7-C8-C9-O10 67°; C8-C9-O10-H35 -63°; O14-C15-C16-N17 -20°; N17 on C18 equatorial; hydrogen bond O10-H···N11 2.06 Å | 0.62 |
| 5 | C1-O2-C3-C4 54°; C6-C7-C8-C9 -164°; C7-C8-C9-O10 -67°; C8-C9-O10-H35 64°; O14-C15-C16-N17 151°; N17 on C18 equatorial; hydrogen bond O10-H···N11 2.08 Å | 2.56 |